## Geometry, calculated (gas phase, Å, at the energy minimum)

25
C13H11Cl
C -0.044 -1.572 -3.325
H -1.574 -0.077 -3.449
C 0.067 1.929 1.807
C -0.246 0.252 -1.787
C 1.516 -1.348 -1.524
H 2.237 0.044 0.534
H 1.569 -2.937 -2.982
H -0.769 1.137 -1.448
H 0.616 2.800 1.474
C -0.880 2.053 2.821
Cl -0.618 -2.427 -4.718
H 2.383 -1.714 -0.988
H 1.692 1.552 -0.168
C 0.317 0.694 1.214
C -0.708 -0.425 -2.906
C -1.348 -0.299 2.661
H -1.063 3.020 3.269
C 1.067 -2.043 -2.643
C 0.873 -0.197 -1.082
C -0.405 -0.418 1.649
C -1.589 0.939 3.252
H -0.232 -1.381 1.184
C 1.361 0.555 0.130
H -2.325 1.033 4.037
H -1.898 -1.170 2.988
SMILES: Clc1ccc(Cc2ccccc2)cc1

20
C8H10O2
H -1.048 2.827 0.530
C -0.571 1.927 0.889
C -0.273 -1.273 -1.831
H 2.738 -1.013 -0.138
H -1.336 2.501 3.880
O -1.318 2.718 2.940
C 0.741 -0.143 0.310
H -1.108 -3.201 -1.668
H 2.085 0.083 -1.440
C 0.036 1.105 0.019
C -0.652 1.705 2.340
H 0.825 -0.403 1.352
O -0.212 0.774 2.971
H -1.672 -2.192 -3.110
C 1.874 -0.559 -0.596
H 0.010 1.406 -1.023
H 0.594 -2.290 -0.137
H -0.248 -0.363 -2.420
C -1.060 -2.275 -2.224
C 0.595 -1.334 -0.643
SMILES: C=C[C@H]1C[C@H]1/C=C\C(=O)O

20
C8H10O2
H 0.877 1.882 1.132
C -0.379 -1.419 -0.403
H -1.352 -1.890 -0.511
C 0.666 -2.233 -0.192
C -0.006 2.493 1.262
H 0.515 -3.302 -0.148
H 3.768 -2.457 0.256
C -1.208 2.085 0.856
C 2.051 -1.778 -0.001
C -1.490 0.799 0.174
H -2.068 2.725 1.020
H -1.168 1.592 -1.869
O 2.453 -0.639 0.048
H 0.118 3.455 1.738
O 2.887 -2.833 0.131
C -1.458 0.708 -1.321
H -2.184 0.073 -1.808
C -0.372 0.040 -0.506
H -2.245 0.187 0.651
H 0.595 0.512 -0.510
SMILES: C=C[C@H]1C[C@@H]1/C=C\C(=O)O

19
C9H8ClF
C -1.364 -0.251 -0.371
C 0.297 1.040 0.790
H 2.565 -0.659 0.822
C 1.056 -0.811 -0.701
C -0.020 0.009 -0.097
H -1.624 -1.054 -1.044
H 1.962 -1.652 -2.419
H 2.812 -1.992 -0.308
H -0.466 2.618 2.056
H -3.415 0.312 0.012
C 1.175 -1.037 -2.012
H 1.559 -2.091 0.940
C -0.699 1.812 1.377
F -2.986 2.264 1.643
C -2.372 0.505 0.214
Cl 0.145 -0.372 -3.228
H 1.331 1.258 1.015
C 2.059 -1.426 0.235
C -2.017 1.527 1.076
SMILES: C/C(=C/Cl)c1ccc(F)cc1